**Computed bonds broken and formed (isolated molecules, 298.15 K, bond dissociation enthalpies in kcal/mol, ±0.4 kcal/mol)**

CC(C)C(F)Cl + Cl -> CC(C)Cl + FCCl; broken C-C in CC(C)C(F)Cl 91.2, Cl-H in Cl 103.0; formed C-Cl in CC(C)Cl 85.3, C-H in FCCl 98.9; ΔH 194.2 - 184.2 = 10.0 kcal/mol